Conformers (calculated, isolated molecules, atoms numbered as in the SMILES, hydrogens last, ±0.004 eV)

O/N=C/Oc1nc(/C=N\c2nc(S)c3cocc3n2)ns1

conformer: shape, relative energy (eV)
1: H22-O1-N2-C3 179°; N2-C3-O4-C5 -163°; C3-O4-C5-N6 10°; N6-C7-C8-N9 -3°; C8-N9-C10-N11 92°, 0.000
2: H22-O1-N2-C3 180°; N2-C3-O4-C5 -157°; C3-O4-C5-N6 10°; N6-C7-C8-N9 6°; C8-N9-C10-N11 -90°, 0.055
3: H22-O1-N2-C3 172°; N2-C3-O4-C5 27°; C3-O4-C5-N6 37°; N6-C7-C8-N9 -12°; C8-N9-C10-N11 99°, 0.084
4: H22-O1-N2-C3 180°; N2-C3-O4-C5 -179°; C3-O4-C5-N6 1°; N6-C7-C8-N9 -173°; C8-N9-C10-N11 -94°, 0.110

O/N=C\Oc1nc(/C=N/c2nc(S)c3cocc3n2)ns1

1: H22-O1-N2-C3 -180°; N2-C3-O4-C5 178°; C3-O4-C5-N6 0°; N6-C7-C8-N9 0°; C8-N9-C10-N11 140°, 0.000
2: H22-O1-N2-C3 180°; N2-C3-O4-C5 -179°; C3-O4-C5-N6 1°; N6-C7-C8-N9 -2°; C8-N9-C10-N11 -13°, 0.016
3: H22-O1-N2-C3 -180°; N2-C3-O4-C5 -180°; C3-O4-C5-N6 1°; N6-C7-C8-N9 -1°; C8-N9-C10-N11 139°, 0.057
4: H22-O1-N2-C3 -180°; N2-C3-O4-C5 -179°; C3-O4-C5-N6 1°; N6-C7-C8-N9 179°; C8-N9-C10-N11 140°, 0.074

O/N=C/Oc1nnon1

1: H10-O1-N2-C3 180°; N2-C3-O4-C5 180°; C3-O4-C5-N6 179°, 0.000
2: H10-O1-N2-C3 -179°; N2-C3-O4-C5 -9°; C3-O4-C5-N6 -71°, 0.006
3: H10-O1-N2-C3 179°; N2-C3-O4-C5 180°; C3-O4-C5-N6 -1°, 0.040